**Computed deprotonation enthalpies (gas phase, 298.15 K, machine-learned potential, ±0.5 kcal/mol)**

**COC(O)=CC(=O)COC(C)=O**

{"ion_formed": "COC([O-])=CC(=O)COC(C)=O", "atom": "O", "deprotonation_enthalpy_kcal_per_mol": 332.0}
{"ion_formed": "[CH2-]C(=O)OCC(=O)C=C(O)OC", "atom": "C", "deprotonation_enthalpy_kcal_per_mol": 361.1}

**CNc1nc(F)c(F)s1**

{"ion_formed": "C[N-]c1nc(F)c(F)s1", "atom": "N", "deprotonation_enthalpy_kcal_per_mol": 343.7}

**C=CCCC(CC=O)SC**

{"ion_formed": "C=CCCC([CH-]C=O)SC", "atom": "C", "deprotonation_enthalpy_kcal_per_mol": 354.4}

**NC(=O)NC(=S)Nc1ccccc1**

{"ion_formed": "NC(=O)NC(=S)[N-]c1ccccc1", "atom": "N", "deprotonation_enthalpy_kcal_per_mol": 326.7}
{"ion_formed": "NC(=O)[N-]C(=S)Nc1ccccc1", "atom": "N", "deprotonation_enthalpy_kcal_per_mol": 332.5}
{"ion_formed": "[NH-]C(=O)NC(=S)Nc1ccccc1", "atom": "N", "deprotonation_enthalpy_kcal_per_mol": 333.1}